Distorted molecules: calculated positions (Å) and forces (eV/Å, ±0.009); atoms in the order of the SMILES, hydrogens last

**OC/C=C/C=C\C=C\CCO**

Energy above the relaxed shape: 1.37 eV

atom x y z Fx Fy Fz
O1 1.93 -3.50 0.16 2.01 -0.91 -0.29
C2 0.97 -4.22 -0.56 0.14 -1.58 0.38
C3 -0.21 -3.43 -0.79 -1.38 4.31 0.35
C4 -0.28 -2.08 -0.41 -0.85 -2.52 -0.86
C5 -1.48 -1.30 -0.65 0.80 1.15 0.54
C6 -1.63 0.03 -0.30 -2.37 -1.13 -1.35
C7 -0.69 0.83 0.38 1.70 3.18 1.21
C8 -0.88 2.17 0.75 -1.08 -1.52 -1.98
C9 0.12 3.14 1.30 0.58 -5.17 2.94
C10 0.64 4.11 0.37 -1.10 -2.82 -3.21
O11 1.34 3.49 -0.71 2.00 1.98 1.35
H12 2.73 -4.09 0.16 -1.17 1.22 0.20
H13 1.32 -4.66 -1.50 0.27 0.20 0.10
H14 0.65 -5.05 0.08 -0.03 -0.46 -0.08
H15 -1.08 -3.81 -1.29 0.14 -0.47 -0.05
H16 0.53 -1.63 0.08 0.73 0.28 0.36
H17 -2.27 -1.80 -1.15 -0.51 -0.08 -0.28
H18 -2.60 0.52 -0.61 1.32 -0.61 0.63
H19 0.33 0.46 0.55 -0.53 -0.12 0.10
H20 -1.87 2.60 0.43 0.87 -0.37 0.55
H21 1.01 2.47 1.74 -1.54 1.48 -1.12
H22 -0.32 3.50 2.21 -0.06 0.95 0.13
H23 1.27 4.65 0.89 3.44 3.34 2.06
H24 -0.12 4.65 -0.07 -1.68 1.65 -0.56
H25 0.78 2.86 -1.06 -1.69 -2.00 -1.10

Bond to hydrogen, length, relaxed length, force on H away from its neighbour:
O1–H12 0.99 0.96 -1.67
C2–H13 1.10 1.10 -0.08
C2–H14 1.10 1.09 0.31
C3–H15 1.07 1.09 0.08
C4–H16 1.05 1.08 0.85
C5–H17 1.06 1.08 0.55
C6–H18 1.13 1.08 -1.57
C7–H19 1.10 1.08 -0.44
C8–H20 1.13 1.09 -1.06
C9–H21 1.20 1.09 -2.38
C9–H22 1.07 1.09 0.45
C10–H23 0.98 1.09 5.15
C10–H24 1.03 1.09 2.34
O11–H25 0.91 0.97 2.84

**NCC1C=COC=C1**

Energy above the relaxed shape: 7.34 eV

atom x y z Fx Fy Fz
N1 1.56 0.03 1.40 2.27 5.01 -2.98
C2 0.15 0.60 1.58 12.30 5.71 -10.06
C3 -0.63 0.41 0.51 -5.83 -3.48 -8.14
C4 -0.93 -1.07 0.01 -0.39 -0.06 9.55
C5 -0.28 -1.66 -0.91 -0.95 -2.93 -8.34
O6 -0.12 -0.84 -2.22 0.90 -4.21 1.20
C7 -0.14 0.46 -2.07 -1.01 -2.92 4.74
C8 -0.35 0.99 -0.90 -0.33 4.29 3.74
H9 1.70 -0.75 0.83 -0.99 -2.83 -0.57
H10 1.96 0.66 0.29 -1.20 -1.43 4.09
H11 0.42 1.66 1.63 -0.60 -0.04 0.58
H12 -0.06 0.26 2.34 -4.95 -5.92 13.82
H13 -1.50 0.84 0.92 -2.24 0.44 -0.65
H14 -1.05 -2.00 0.90 -0.24 2.88 -2.14
H15 -0.59 -2.81 -1.19 1.65 3.08 0.45
H16 0.19 0.95 -2.84 1.23 2.92 -4.57
H17 -0.39 2.09 -0.79 0.39 -0.51 -0.74

Bond to hydrogen, length, relaxed length, force on H away from its neighbour:
N1–H9 0.98 1.01 2.45
N1–H10 1.34 1.01 -4.43
C2–H11 1.09 1.09 -0.16
C2–H12 0.86 1.08 15.79
C3–H13 1.05 1.10 1.78
C4–H14 1.29 1.09 -3.52
C5–H15 1.22 1.07 -3.42
C7–H16 0.97 1.08 5.52
C8–H17 1.11 1.08 -0.59

**NC(=O)CC(=O)NCc1ccc(C(F)(F)F)cc1**

Energy above the relaxed shape: 0.18 eV

atom x y z Fx Fy Fz
N1 -1.46 -2.97 2.81 -3.83 2.32 -1.61
C2 -1.65 -2.76 1.49 -0.09 0.05 -0.04
O3 -2.59 -2.12 1.06 0.01 0.00 -0.02
C4 -0.62 -3.40 0.58 0.00 0.01 0.03
C5 -0.01 -2.47 -0.47 0.02 -0.02 0.01
O6 1.17 -2.57 -0.77 -0.01 0.00 0.00
N7 -0.87 -1.60 -1.04 -0.03 0.01 0.01
C8 -0.41 -0.62 -2.00 0.02 0.02 -0.02
C9 0.11 0.63 -1.33 0.04 -0.04 0.00
C10 1.41 0.66 -0.82 -0.02 0.03 0.01
C11 1.88 1.80 -0.17 0.03 -0.05 -0.01
C12 1.06 2.90 -0.03 -0.03 0.03 0.00
C13 1.59 4.14 0.64 -0.02 0.02 -0.01
F14 0.61 4.89 1.16 -0.01 -0.01 0.00
F15 2.44 3.85 1.62 0.02 -0.01 0.02
F16 2.25 4.92 -0.23 0.01 0.00 -0.01
C17 -0.24 2.89 -0.54 0.02 -0.03 0.00
C18 -0.70 1.75 -1.19 -0.01 0.02 0.00
H19 -0.72 -3.42 3.14 3.92 -2.38 1.70
H20 -2.12 -2.57 3.45 -0.01 0.01 -0.06
H21 0.21 -3.83 1.13 0.00 0.00 0.00
H22 -1.12 -4.21 0.05 0.00 0.00 0.00
H23 -1.78 -1.51 -0.61 0.01 -0.01 0.00
H24 0.38 -1.08 -2.60 -0.01 0.01 0.01
H25 -1.24 -0.37 -2.66 -0.01 0.00 0.00
H26 2.04 -0.21 -0.93 0.00 0.00 0.00
H27 2.89 1.82 0.23 -0.01 0.00 0.00
H28 -0.87 3.75 -0.42 -0.01 0.02 0.00
H29 -1.71 1.74 -1.58 -0.01 0.00 0.00

Bond to hydrogen, length, relaxed length, force on H away from its neighbour:
N1–H19 0.93 1.00 4.89
N1–H20 1.00 1.00 -0.03
C4–H21 1.08 1.08 0.00
C4–H22 1.09 1.09 0.00
N7–H23 1.01 1.01 -0.01
C8–H24 1.09 1.09 -0.02
C8–H25 1.09 1.09 0.01
C10–H26 1.08 1.08 0.00
C11–H27 1.09 1.09 -0.01
C17–H28 1.07 1.07 0.02
C18–H29 1.08 1.08 0.01

**O=C(/C=C(\O)C1CC1)CF**

Energy above the relaxed shape: 7.03 eV

atom x y z Fx Fy Fz
O1 0.06 0.48 -2.53 10.30 1.65 -6.71
C2 -0.82 0.46 -1.83 -11.94 -5.19 3.65
C3 -0.86 -0.07 -0.55 1.06 1.90 2.07
C4 0.34 0.02 0.15 -3.56 -1.43 -1.96
O5 1.50 0.12 -0.34 1.31 0.78 -6.12
C6 0.35 -0.16 1.48 2.88 -0.99 8.24
C7 1.59 0.61 2.23 -7.42 -8.98 2.80
C8 1.54 -0.97 2.22 2.92 4.76 -11.01
C9 -2.37 0.24 -2.59 15.21 6.05 -10.35
F10 -3.22 0.18 -1.85 -13.56 -1.34 11.54
H11 -1.79 -0.05 0.01 0.29 -0.17 -0.10
H12 1.22 0.18 -1.46 1.08 0.26 2.64
H13 -0.48 -0.44 2.11 -0.92 1.00 -0.45
H14 2.22 0.99 1.68 6.06 4.22 -5.13
H15 1.31 0.79 3.18 -0.47 1.99 2.84
H16 1.42 -1.52 2.97 -1.52 -3.71 5.87
H17 2.17 -1.51 1.31 -1.31 1.53 2.72
H18 -2.38 -0.48 -3.39 0.62 -0.86 -0.42
H19 -2.24 1.30 -3.08 -1.05 -1.45 -0.12

Bond to hydrogen, length, relaxed length, force on H away from its neighbour:
C3–H11 1.09 1.07 -0.30
O5–H12 1.16 1.00 -2.81
C6–H13 1.08 1.07 0.19
C7–H14 0.92 1.08 8.97
C7–H15 1.01 1.08 3.17
C8–H16 0.94 1.07 7.07
C8–H17 1.23 1.08 -3.35
C9–H18 1.08 1.09 0.88
C9–H19 1.17 1.09 -1.37

**NC(=O)/C(C[SiH3])=N\O**

Energy above the relaxed shape: 2.12 eV

atom x y z Fx Fy Fz
N1 -2.12 1.00 -0.34 -1.90 -1.88 1.36
C2 -1.16 0.23 0.26 0.34 3.51 -1.50
O3 -1.32 -0.44 1.23 -1.29 -2.13 1.94
C4 0.24 0.48 -0.09 1.28 2.89 -6.95
C5 1.31 0.00 0.75 -0.04 -1.17 -0.98
Si6 1.02 -1.87 1.04 2.23 -0.96 -2.56
N7 0.67 1.04 -1.37 -0.39 -1.46 4.38
O8 -0.30 1.54 -2.23 -5.16 -3.90 7.71
H9 -3.07 0.67 0.07 1.91 1.30 -1.46
H10 -1.99 1.52 -1.21 -0.10 -0.77 0.82
H11 2.25 0.22 0.24 0.08 -0.17 0.25
H12 1.29 0.40 1.73 -0.04 0.67 0.88
H13 0.63 -2.13 2.36 -0.63 -0.36 1.23
H14 2.58 -2.42 0.94 -2.01 0.39 0.04
H15 0.15 -2.58 -0.12 1.03 0.90 1.45
H16 0.10 1.87 -2.90 4.70 3.15 -6.60

Bond to hydrogen, length, relaxed length, force on H away from its neighbour:
N1–H9 1.09 1.00 -2.62
N1–H10 1.02 1.00 -1.10
C5–H11 1.09 1.08 -0.08
C5–H12 1.06 1.09 1.07
Si6–H13 1.40 1.46 1.40
Si6–H14 1.66 1.48 -2.02
Si6–H15 1.61 1.47 -1.99
O8–H16 0.85 0.96 8.67

**Cl/C=C\OCc1ccco1**

Energy above the relaxed shape: 1.09 eV

atom x y z Fx Fy Fz
Cl1 -3.15 0.84 -2.74 -0.01 0.00 0.00
C2 -1.45 0.58 -2.80 0.02 0.00 0.00
C3 -0.80 -0.12 -1.88 -0.03 0.01 -0.01
O4 -1.42 -0.71 -0.83 0.00 0.00 -0.01
C5 -0.55 -1.38 0.08 0.00 0.00 -0.02
C6 0.30 -0.47 0.87 -0.06 0.01 0.10
C7 0.15 0.13 2.08 0.02 -0.04 -0.07
C8 1.31 0.94 2.29 0.15 0.16 0.11
C9 2.08 0.77 1.18 4.02 1.56 -1.45
O10 1.48 -0.08 0.31 0.32 0.16 -0.06
H11 -0.94 1.03 -3.64 0.00 -0.01 0.01
H12 0.28 -0.25 -1.96 0.01 0.00 0.00
H13 -1.22 -1.92 0.75 0.01 0.00 0.00
H14 0.07 -2.10 -0.46 0.00 0.00 0.01
H15 -0.70 0.01 2.74 0.02 0.01 0.00
H16 1.54 1.56 3.14 0.01 0.00 -0.01
H17 3.32 1.28 0.79 -4.49 -1.86 1.41

Bond to hydrogen, length, relaxed length, force on H away from its neighbour:
C2–H11 1.08 1.08 -0.01
C3–H12 1.09 1.09 0.01
C5–H13 1.09 1.09 -0.01
C5–H14 1.09 1.09 0.00
C7–H15 1.08 1.08 -0.02
C8–H16 1.08 1.08 -0.01
C9–H17 1.40 1.07 -5.06

**O=C(/C=C(/O)Oc1ccccc1)COC(F)(F)F**

Energy above the relaxed shape: 8.36 eV

atom x y z Fx Fy Fz
O1 0.06 1.69 0.85 5.14 1.23 5.44
C2 -0.68 1.49 0.03 -8.31 -1.48 -7.38
C3 -0.54 1.32 -1.44 8.75 -1.15 2.25
C4 0.76 1.07 -1.99 -2.65 -0.61 8.80
O5 1.06 1.14 -3.16 2.29 -0.04 -7.12
O6 1.90 0.72 -1.22 -0.51 1.55 -1.69
C7 1.89 -0.18 -0.25 -0.07 -4.28 4.99
C8 1.14 -1.41 -0.27 -2.44 -0.17 0.94
C9 0.95 -2.34 0.92 10.71 12.82 -0.70
C10 1.93 -2.06 1.96 -4.12 -5.59 0.53
C11 2.83 -1.07 1.94 -0.35 3.68 -1.83
C12 2.71 -0.03 0.97 0.12 1.55 -3.83
C13 -2.28 1.44 0.26 17.06 13.39 19.86
O14 -3.06 1.06 -0.43 -15.62 -8.99 -15.12
C15 -3.40 -0.26 -0.32 -1.31 0.58 -0.02
F16 -2.29 -1.01 -0.35 -1.46 0.06 0.44
F17 -4.23 -0.54 -1.31 0.83 -0.29 0.43
F18 -4.11 -0.35 0.83 1.09 -1.11 -0.76
H19 -1.16 1.38 -2.18 -4.35 0.62 -3.25
H20 1.93 0.71 -3.37 -1.09 0.59 0.47
H21 0.34 -1.51 -1.08 1.28 -0.10 0.79
H22 0.40 -3.04 0.77 -6.72 -8.68 -1.03
H23 1.87 -2.84 2.84 0.54 1.82 -1.53
H24 3.41 -0.82 2.76 1.14 -0.07 1.29
H25 3.29 0.97 0.82 -0.61 -1.97 1.32
H26 -2.54 2.74 0.57 0.99 -2.85 -1.16
H27 -2.30 1.23 1.45 -0.34 -0.50 -2.11

Bond to hydrogen, length, relaxed length, force on H away from its neighbour:
C3–H19 0.97 1.08 5.31
O5–H20 0.99 0.96 -1.31
C8–H21 1.14 1.08 -1.45
C9–H22 0.90 1.08 11.00
C10–H23 1.18 1.09 -2.38
C11–H24 1.04 1.08 1.64
C12–H25 1.17 1.08 -2.16
C13–H26 1.36 1.09 -3.17
C13–H27 1.21 1.09 -1.99

**C=C[C@@H](O/C=C/c1ccncc1)C1CC1**

Energy above the relaxed shape: 0.52 eV

atom x y z Fx Fy Fz
C1 -0.72 -1.43 2.50 -0.36 0.21 -1.59
C2 -0.48 -1.94 1.29 0.29 -0.63 -0.59
C3 -1.07 -1.45 -0.02 -0.77 0.84 1.09
O4 -0.09 -1.31 -1.05 -0.80 -1.10 -0.14
C5 0.74 -0.28 -1.03 -1.28 1.99 4.23
C6 0.82 0.69 -0.05 -0.07 -0.92 -1.32
C7 1.79 1.79 -0.15 -0.52 -0.76 -1.03
C8 2.41 2.16 -1.37 0.04 0.55 2.72
C9 3.32 3.20 -1.29 -0.02 0.42 -0.23
N10 3.64 3.92 -0.22 -0.50 -0.87 1.39
C11 3.04 3.51 0.93 1.16 2.10 -0.36
C12 2.11 2.51 0.98 -0.93 -0.96 2.21
C13 -2.14 -2.37 -0.53 0.23 0.09 -0.15
C14 -3.55 -2.22 -0.05 0.45 0.34 -0.70
C15 -3.18 -1.88 -1.48 0.14 0.72 0.32
H16 -0.33 -1.86 3.38 0.48 -0.52 0.99
H17 -1.35 -0.57 2.58 -0.27 0.47 0.20
H18 0.14 -2.84 1.16 -0.07 0.26 0.18
H19 -1.55 -0.46 0.19 0.32 -0.40 -0.35
H20 1.35 -0.32 -1.83 1.98 0.08 -2.45
H21 0.19 0.64 0.84 0.35 0.00 -0.37
H22 2.20 1.68 -2.27 -0.25 -0.61 -1.24
H23 3.81 3.53 -2.16 0.44 0.16 -1.08
H24 3.29 4.11 1.83 -0.19 -0.55 -0.62
H25 1.66 2.25 2.00 0.57 0.32 -1.64
H26 -1.82 -3.37 -0.72 0.32 -0.70 0.10
H27 -4.12 -3.10 0.08 -0.46 -0.71 0.33
H28 -3.77 -1.40 0.60 -0.12 0.28 0.27
H29 -3.11 -0.83 -1.72 -0.13 0.04 -0.14
H30 -3.51 -2.52 -2.29 -0.03 -0.14 -0.02

Bond to hydrogen, length, relaxed length, force on H away from its neighbour:
C1–H16 1.05 1.08 1.22
C1–H17 1.07 1.08 0.55
C2–H18 1.10 1.08 -0.27
C3–H19 1.12 1.09 -0.56
C5–H20 1.01 1.08 3.14
C6–H21 1.09 1.09 -0.50
C8–H22 1.04 1.08 1.40
C9–H23 1.05 1.09 1.15
C11–H24 1.11 1.08 -0.84
C12–H25 1.14 1.08 -1.76
C13–H26 1.07 1.09 0.73
C14–H27 1.06 1.07 0.88
C14–H28 1.07 1.08 0.40
C15–H29 1.08 1.07 0.06
C15–H30 1.08 1.08 0.11